## Geometry and vibrations (computed, gas phase, Å, at the energy minimum)

### C=C[C@@H]1CCC[C@@H](OC(C)=O)C1, C10H16O2

28
C=C[C@@H]1CCC[C@@H](OC(C)=O)C1 C10H16O2
C 1.426 -0.812 -1.005
H -3.426 2.776 0.946
O -1.246 1.488 0.386
O -2.781 0.046 -0.409
H -2.985 3.109 -0.722
C 1.890 -0.260 1.424
H -4.370 2.045 -0.378
H -1.155 -1.996 -0.883
H 0.708 1.190 -1.314
C -0.272 0.419 0.405
H 3.264 -1.220 0.057
H 1.753 -2.961 -0.727
C -2.470 1.157 -0.057
C 0.799 0.807 1.401
H 1.464 -1.206 1.767
H -0.489 -0.049 -1.683
H -0.519 -3.716 -0.687
C 2.493 -0.448 0.036
H 0.353 0.933 2.388
H 2.980 0.482 -0.269
C -3.382 2.348 -0.053
C 0.303 0.228 -0.989
H 1.224 1.770 1.106
H 1.904 -0.768 -1.989
C 0.955 -2.230 -0.823
H -0.778 -0.486 0.735
C -0.306 -2.662 -0.798
H 2.665 0.018 2.137

Vibrational wavenumbers, cm⁻¹: 46, 74, 79, 94, 140, 153, 206, 266, 290, 309, 355, 391, 426, 465, 490, 527, 584, 613, 662, 729, 800, 835, 875, 896, 912, 944, 959, 969, 994, 1025, 1031, 1039, 1073, 1078, 1084, 1093, 1122, 1148, 1187, 1232, 1261, 1290, 1296, 1311, 1337, 1343, 1351, 1375, 1382, 1392, 1404, 1414, 1422, 1463, 1481, 1488, 1490, 1495, 1500, 1515, 1689, 1787, 3010, 3027, 3031, 3035, 3039, 3066, 3074, 3085, 3088, 3100, 3111, 3127, 3141, 3146, 3181, 3234
Zero-point energy: 647.0 kJ/mol
Entropy at 298.15 K (vibrations below 60 cm^-1 counted as 60): 456.0 J/(mol K)
Rotational constants (GHz): 1.557, 0.635, 0.511

### CN(C[Si](C)(C)C)C(=O)CS, C7H17NOSSi

28
CN(C[Si](C)(C)C)C(=O)CS C7H17NOSSi
N 0.888 0.539 0.892
H -0.928 1.244 1.625
H -0.391 0.679 -2.569
C -0.449 1.089 0.655
H -1.226 -0.873 -2.763
C -0.622 -0.269 -2.084
C 1.063 -0.356 2.021
H 0.102 -0.805 2.256
C 1.892 0.919 0.072
H 3.119 -0.849 -1.690
S 3.458 -1.274 -0.467
H 1.420 0.174 2.908
H 1.750 -1.162 1.777
H -2.470 -2.268 -0.266
O 1.720 1.677 -0.877
H -0.328 2.067 0.188
H -2.287 -1.545 1.329
Si -1.513 -0.001 -0.471
H -0.881 -2.207 0.484
C -3.138 0.882 -0.730
C 3.271 0.349 0.330
H -3.801 0.296 -1.367
H -2.987 1.851 -1.209
H 3.485 0.189 1.384
H 0.321 -0.790 -1.917
H 3.995 1.045 -0.080
H -3.653 1.053 0.217
C -1.812 -1.654 0.352

Vibrational wavenumbers, cm⁻¹: 20, 40, 63, 84, 111, 130, 147, 157, 162, 171, 191, 209, 211, 219, 227, 262, 307, 343, 416, 481, 570, 599, 656, 678, 679, 689, 708, 712, 757, 777, 786, 817, 834, 866, 879, 883, 1002, 1028, 1127, 1145, 1170, 1240, 1269, 1285, 1288, 1290, 1297, 1332, 1436, 1446, 1453, 1457, 1462, 1468, 1472, 1475, 1477, 1492, 1520, 1534, 1707, 2700, 3023, 3024, 3027, 3028, 3031, 3093, 3098, 3104, 3107, 3108, 3109, 3112, 3112, 3125, 3146, 3160
Zero-point energy: 609.0 kJ/mol
Entropy at 298.15 K (vibrations below 60 cm^-1 counted as 60): 534.4 J/(mol K)
Rotational constants (GHz): 1.302, 0.462, 0.461

### COC(=O)[C@@H]1CC[C@@H](SC)[C@H]1S(C)(=O)=O, C9H16O4S2

31
COC(=O)[C@@H]1CC[C@@H](SC)[C@H]1S(C)(=O)=O C9H16O4S2
H 2.878 -1.880 -2.678
C -1.302 0.499 1.734
O 2.323 1.313 -1.084
H 0.142 2.572 -2.231
C -0.800 -0.410 0.642
C -0.177 1.671 -1.710
H 1.204 0.021 1.297
H -0.181 0.813 -2.377
H -2.997 2.022 3.029
S 1.038 1.435 -0.453
O -1.004 0.392 2.896
H -1.557 2.958 2.572
H -1.144 1.825 -1.240
C -2.454 2.469 2.201
S 0.587 -1.795 -1.948
H 0.621 -3.446 0.329
C 0.614 -2.431 0.720
H 1.218 -2.409 1.628
C -0.803 -1.910 1.024
H -3.079 3.171 1.661
H -1.389 -0.249 -0.258
C 2.000 -1.301 -2.957
H 2.211 -0.241 -2.859
H -1.550 -2.435 0.431
H 2.291 -1.447 -0.315
H -1.054 -2.034 2.075
C 0.683 -0.123 0.343
H 1.733 -1.538 -3.985
O 0.828 2.448 0.543
O -2.089 1.464 1.244
C 1.204 -1.426 -0.275

Vibrational wavenumbers, cm⁻¹: 35, 45, 56, 69, 96, 112, 140, 156, 161, 181, 198, 218, 229, 233, 258, 266, 325, 334, 353, 376, 413, 489, 544, 582, 635, 682, 729, 741, 767, 775, 812, 888, 920, 930, 960, 975, 984, 990, 996, 1024, 1035, 1054, 1093, 1123, 1156, 1172, 1185, 1191, 1208, 1226, 1252, 1266, 1289, 1318, 1334, 1340, 1350, 1352, 1357, 1372, 1404, 1455, 1473, 1476, 1480, 1490, 1497, 1501, 1505, 1506, 1800, 3027, 3052, 3056, 3058, 3069, 3076, 3106, 3106, 3123, 3137, 3142, 3156, 3163, 3164, 3175, 3183
Zero-point energy: 662.3 kJ/mol
Entropy at 298.15 K (vibrations below 60 cm^-1 counted as 60): 552.2 J/(mol K)
Rotational constants (GHz): 0.732, 0.410, 0.315

### COC(=O)[C@@H]1CC[C@H](SC)[C@@H]1S(C)(=O)=O, C9H16O4S2

31
COC(=O)[C@@H]1CC[C@H](SC)[C@@H]1S(C)(=O)=O C9H16O4S2
S -1.424 0.672 -0.427
C -0.214 -0.253 0.535
H 0.589 4.060 0.362
H 0.269 -2.169 1.273
H -2.907 -1.561 1.493
H -0.152 0.556 -2.402
H 0.488 -2.098 -1.734
C 1.266 0.172 0.369
C 1.509 1.643 0.108
H -1.355 -0.794 -2.264
C 0.959 -1.988 -0.757
H -1.889 0.863 -2.666
C -1.161 0.265 -2.121
H 1.850 -0.209 -1.669
O 1.365 2.354 1.228
H -1.965 -2.878 2.268
O -1.115 2.063 -0.255
C -2.546 -2.581 1.397
C 1.852 -0.736 -0.718
H 2.351 4.076 0.609
H -3.393 -3.255 1.294
H 2.889 -0.977 -0.494
O 1.819 2.106 -0.960
H 1.732 -0.051 1.330
H 1.509 -2.907 -0.568
O -2.723 0.205 -0.039
C 1.396 3.774 1.031
H 1.255 4.206 2.015
S -1.562 -2.761 -0.099
C -0.113 -1.783 0.325
H -0.576 -0.013 1.537

Vibrational wavenumbers, cm⁻¹: 22, 68, 77, 92, 121, 143, 152, 165, 177, 178, 183, 209, 229, 236, 262, 282, 320, 334, 350, 408, 430, 486, 498, 572, 578, 682, 738, 742, 768, 795, 822, 849, 915, 947, 957, 976, 980, 983, 992, 1016, 1029, 1061, 1111, 1114, 1161, 1183, 1186, 1212, 1218, 1238, 1248, 1275, 1295, 1302, 1314, 1345, 1349, 1355, 1366, 1371, 1397, 1459, 1464, 1472, 1478, 1496, 1499, 1505, 1508, 1527, 1793, 3025, 3045, 3055, 3058, 3062, 3068, 3073, 3082, 3113, 3132, 3137, 3155, 3159, 3161, 3177, 3183
Zero-point energy: 662.4 kJ/mol
Entropy at 298.15 K (vibrations below 60 cm^-1 counted as 60): 541.4 J/(mol K)
Rotational constants (GHz): 0.840, 0.370, 0.321